**Heats of reaction (computed, isolated molecules, 298.15 K, ±0.9 kcal/mol)**

reaction: type; heat of reaction (kcal/mol)
- O=[N+]([O-])Oc1ccc(-c2ccccc2)c(Cl)c1 + hydrogen chloride, Cl → O=[N+]([O-])Oc1ccc(-c2ccccc2)cc1 + chlorine, ClCl: reverse of the chlorination of the aromatic ring; 26.7
- ethylbenzene, CCc1ccccc1 + Cc1cccc(C2CC2)c1 → c1ccc(CCc2cccc(C3CC3)c2)cc1 + methane, C: reverse of the exchange of groups with methane; -4.1
- C#CCCN(C)C + ethane, CC → C#CCC(C)N(C)C + methane, C: reverse of the exchange of groups with methane; -3.7
- COc1cc2ccc(S(C)(=O)=O)c([N+](=O)[O-])c2o1 + water, O → COc1cc2ccc(S(C)(=O)=O)cc2o1 + nitric acid, O[N+](=O)[O-]: reverse of the nitration of the aromatic ring with nitric acid; 19.5